Calculated tautomeric equilibria (gas phase, 298.15 K, machine-learned potential, ±0.3 kcal/mol)

| tautomer A | tautomer B | ΔH (A to B) (kcal/mol) | ΔG (A to B) (kcal/mol) | B at equilibrium (%) |
| --- | --- | --- | --- | --- |
| CC(O)=CN=O | CC(=O)C=NO | -12.3 | -13.3 | >99 |
| C=C(O)CN=O | CC(=O)C=NO | -28.5 | -28.4 | >99 |
| CC(=O)CN=O | CC(=O)C=NO | -17.8 | -17.2 | >99 |
| C=C(O)C=NO | CC(=O)C=NO | -7.6 | -8.6 | >99 |
| C=C(O)CCN=O | CC(=O)CC=NO | -26.8 | -27.5 | >99 |
| CC(O)=CC=NO | CC(=O)CC=NO | -0.7 | -2.2 | 97 |
| CC(O)=CCN=O | CC(=O)CC=NO | -23.7 | -25.1 | >99 |
| C=C(O)CC=NO | CC(=O)CC=NO | -11.0 | -12.8 | >99 |
| CC(C)(C)CN=O | CC(C)(C)C=NO | -15.3 | -15.0 | >99 |
| CCN=O | CC=NO | -15.3 | -15.3 | >99 |